Torsional profiles, computed (isolated molecules, the rest relaxed at each angle, atoms numbered as in the SMILES, hydrogens last, ±0.1 kcal/mol)

COCC=O

O2-C3-C4-O5 angle (degrees),torsional energy (kcal/mol)
0,0.1
30,1.3
60,3.1
90,2.0
120,0.8
150,0.0
180,0.2
210,0.0
240,0.8
270,2.0
300,3.1
330,1.3

C[S@@](=O)[C@@H]1C=CCCC1

C1-S2-C4-C5 angle (degrees),torsional energy (kcal/mol)
0,5.0
30,2.9
60,0.4
90,1.8
120,4.8
150,3.6
180,0.2
210,0.8
240,3.3
270,2.4
300,1.2
330,2.7

C#C[C@@H]1O[C@@H]1C=O

O4-C5-C6-O7 angle (degrees),torsional energy (kcal/mol)
0,3.2
30,4.3
60,5.6
90,4.1
120,1.3
150,0.0
180,0.7
210,3.1
240,5.1
270,6.3
300,5.7
330,3.8